**Calculated vibrations (gas phase, harmonic)**

**CN(C)CCCC(=O)N=[N+]=[N-], C6H12N4O**

Vibrational wavenumbers, cm⁻¹: 34, 60, 66, 117, 126, 168, 209, 244, 258, 294, 351, 409, 418, 432, 497, 515, 584, 625, 656, 802, 867, 903, 911, 964, 1025, 1070, 1074, 1100, 1119, 1140, 1186, 1214, 1237, 1255, 1283, 1314, 1333, 1370, 1387, 1416, 1443, 1469, 1475, 1489, 1494, 1500, 1508, 1511, 1517, 1778, 2208, 2939, 2943, 2949, 3050, 3056, 3062, 3080, 3082, 3100, 3120, 3127, 3132
Zero-point energy: 5.211 eV
Entropy at 298.15 K (vibrations below 60 cm^-1 counted as 60): 451.7 J/(mol K)
Rotational constants (GHz): 1.420, 0.913, 0.738

**NS(=O)(=O)C#Cc1nc(F)nc2c1ccc1ccccc12, C14H8FN3O2S**

Vibrational wavenumbers, cm⁻¹: 4, 30, 32, 75, 93, 123, 154, 179, 199, 215, 243, 298, 311, 346, 358, 399, 402, 431, 459, 466, 487, 489, 500, 531, 543, 550, 578, 590, 640, 651, 666, 709, 722, 748, 760, 781, 794, 819, 850, 897, 898, 905, 916, 983, 992, 1012, 1040, 1048, 1087, 1111, 1151, 1174, 1179, 1220, 1225, 1249, 1290, 1302, 1366, 1382, 1418, 1442, 1451, 1470, 1484, 1515, 1552, 1592, 1600, 1616, 1650, 1668, 2259, 3182, 3186, 3194, 3205, 3207, 3219, 3544, 3666
Zero-point energy: 5.441 eV
Entropy at 298.15 K (vibrations below 60 cm^-1 counted as 60): 550.2 J/(mol K)
Rotational constants (GHz): 0.552, 0.137, 0.112